**Reaction energies (computed, gas phase, 298.15 K, machine-learned potential, ±0.03 eV)**

reaction	type	ΔH (eV)	Gibbs energy of reaction (eV)
ammonia, N + NC(C(=O)O)C(=O)NCC1CC1 ⇌ NC(=O)C(N)C(=O)NCC1CC1 + water, O	reverse of the hydrolysis of the C(=O)-N bond	-0.145	-0.142
CC(N)C(=O)NCC1CC1 + formamide, NC=O ⇌ NC(=O)C(N)C(=O)NCC1CC1 + methane, C	reverse of the exchange of groups with methane	-0.564	-0.423
CSCOC(=O)OCCl + hydrogen bromide, Br ⇌ CSCOC(=O)OCBr + hydrogen chloride, Cl	reverse of the exchange of bromine for chlorine	-0.079	-0.065
CSCOC(=O)OCN + hydrogen bromide, Br ⇌ CSCOC(=O)OCBr + ammonia, N	reverse of the exchange of bromine for amino	0.116	0.116
O=C(OCCl)C(O)C(F)(F)F + hydrogen bromide, Br ⇌ O=C(OCBr)C(O)C(F)(F)F + hydrogen chloride, Cl	reverse of the exchange of bromine for chlorine	-0.061	-0.055
O=C(OCBr)C(=O)C(F)(F)F + hydrogen, [H][H] ⇌ O=C(OCBr)C(O)C(F)(F)F	reverse of the loss of hydrogen from the alcohol	-1.347	-0.955
COc1ccc(C(=O)C(=O)S)c(Cl)c1 + hydrogen chloride, Cl ⇌ COc1ccc(C(=O)C(=O)S)cc1 + chlorine, ClCl	reverse of the chlorination of the aromatic ring	1.078	1.054
COc1ccc(C(=O)C(=O)S)cc1[N+](=O)[O-] + water, O ⇌ COc1ccc(C(=O)C(=O)S)cc1 + nitric acid, O[N+](=O)[O-]	reverse of the nitration of the aromatic ring with nitric acid	0.994	0.933